**Computed electron affinities of radicals (gas phase, 298.15 K, ±0.019 eV)**

{"radical": "[NH]CC1=NCCO1", "anion": "[NH-]CC1=NCCO1", "electron_affinity_ev": 0.948}